# Computed geometry (gas phase, Å, at the energy minimum)

24
C9H14O
H -0.792 3.797 1.154
H 0.817 -2.325 -2.763
C 0.595 2.352 0.091
H -0.718 -2.858 -2.103
H 1.669 2.504 0.173
C 0.157 -1.216 -1.051
C -0.311 2.827 1.246
H 0.250 2.748 -0.865
H -1.589 1.051 1.876
H -0.636 -1.354 -3.041
C 0.876 -1.989 -0.001
C 0.049 0.917 0.307
H 0.991 -2.371 2.173
H 0.668 0.403 1.043
C -0.194 0.065 -0.887
C 0.326 -2.190 1.338
C -0.115 -1.975 -2.315
H -0.631 -1.741 1.575
H 0.210 2.777 2.201
H -0.711 0.556 -1.708
C -1.170 1.566 1.014
H 1.953 -2.066 -0.119
O 0.271 -3.238 0.370
H -1.965 1.759 0.293

Structure: C/C(=C/C1CCC1)[C@H]1CO1

32
C14H18
H -0.793 -5.591 0.138
C 2.498 2.103 0.795
C 0.113 -2.394 -0.537
H 1.206 -4.130 0.083
H 2.474 4.036 1.817
C -0.887 -4.552 -0.144
H 0.815 1.210 -1.374
C -1.130 -1.858 -0.878
H -3.217 -2.285 -1.101
H -1.601 -0.513 1.469
C 0.236 -3.729 -0.175
H -3.007 -4.658 -0.456
C -1.556 0.503 1.073
C -1.244 -0.403 -1.272
C -2.247 -2.689 -0.842
H 1.461 3.672 -1.054
C 0.976 2.250 0.530
H -2.292 -0.184 -1.495
H 2.995 1.685 -0.081
H 0.450 2.310 1.482
H -0.675 -0.227 -2.187
H 3.481 4.100 0.360
C 0.330 1.291 -0.403
C -0.752 0.530 -0.194
H 2.807 1.549 1.679
H -2.584 0.809 0.869
C 1.278 3.685 0.021
H 0.986 -1.753 -0.551
H -1.154 1.152 1.844
C -2.129 -4.028 -0.478
H 0.556 4.466 0.250
C 2.603 3.643 0.810

Structure: C/C(=C\C1CCC1)Cc1ccccc1